**Isomers, computed (isolated molecules, 298.15 K, ±0.3 kcal/mol)**

C12H20O3S2:

isomer                                           ΔH relative to the lowest isomer listed (kcal/mol)
CO[C@@]1(C(C)=O)CC[C@@H](S)C[C@H]2OCSC[C@H]21    4.1
CO[C@@]1(C(C)=O)CC[C@@H](S)C[C@@H]2OCSC[C@@H]21  1.3
CO[C@@]1(C(C)=O)CC[C@H](S)C[C@@H]2OCSC[C@@H]21   3.2
CO[C@@]1(C(C)=O)CC[C@@H](S)C[C@@H]2OCSC[C@H]21   0.0

C21H33NOS:

isomer                                                       ΔH relative to the lowest isomer listed (kcal/mol)
C[C@@H]1CCCC[C@@H]2C[C@H](N)CC[C@@](O)(Sc3ccccc3)C[C@@H]2C1  0.0
C[C@@H]1CCCC[C@H]2C[C@H](N)CC[C@@](O)(Sc3ccccc3)C[C@@H]2C1   0.9
C[C@@H]1CCCC[C@@H]2C[C@H](N)CC[C@](O)(Sc3ccccc3)C[C@H]2C1    1.9
C[C@@H]1CCCC[C@@H]2C[C@@H](N)CC[C@](O)(Sc3ccccc3)C[C@@H]2C1  0.8